Calculated reaction enthalpies from bond strengths (gas phase, 298.15 K, bond dissociation enthalpies in kJ/mol, from a machine-learned potential, ±2 kJ/mol)

CC(=O)OC1C=CNC=C1 + chloromethane, CCl → methane, C + CC(=O)OC1(Cl)C=CNC=C1
Broken: H-C in CC(=O)OC1C=CNC=C1 334, C-Cl in chloromethane, CCl 350
Formed: H-C in methane, C 438, C-Cl in CC(=O)OC1(Cl)C=CNC=C1 269
ΔH = 684 - 707 = -23 kJ/mol